Computed conformers of c1cnc2c(c1)C[C@@H]2O[C@@H]1CC[C@H]2OCSC[C@@H]2C1 (isolated molecules, atoms numbered as in the SMILES, hydrogens last, ±0.1 kcal/mol):

conformer	shape	relative energy (kcal/mol)
1	C7-C8-O9-C10 80°; C8-O9-C10-C11 -158°; O9 on C10 equatorial; O14 on C13 equatorial; C17 on C18 equatorial; C12 on C13 equatorial; C19 on C18 equatorial	0.00
2	C7-C8-O9-C10 158°; C8-O9-C10-C11 -176°	2.80
3	C7-C8-O9-C10 -169°; C8-O9-C10-C11 -71°	3.66
4	C7-C8-O9-C10 -176°; C8-O9-C10-C11 -143°	4.87
5	C7-C8-O9-C10 172°; C8-O9-C10-C11 -163°	5.01